**Computed geometry and vibrations (isolated molecules, Å, at the energy minimum)**

S/C=C/c1cccc(Oc2ccccc2)c1, C14H12OS

Frequencies (harmonic, cm-1): 15, 30, 44, 64, 101, 120, 215, 233, 267, 274, 280, 322, 361, 419, 426, 454, 495, 574, 576, 598, 622, 642, 697, 706, 745, 779, 793, 807, 824, 844, 853, 886, 905, 921, 956, 963, 984, 988, 1001, 1008, 1016, 1020, 1043, 1094, 1100, 1171, 1173, 1181, 1187, 1242, 1268, 1296, 1307, 1322, 1340, 1349, 1351, 1474, 1490, 1521, 1528, 1625, 1638, 1648, 1651, 1659, 2703, 3149, 3178, 3181, 3185, 3192, 3198, 3202, 3202, 3209, 3214, 3215
Zero-point energy: 570 kJ/mol
Entropy at 298.15 K (vibrations below 60 cm^-1 counted as 60): 503.3 J/(mol K)
Rotational constants (GHz): 0.558, 0.302, 0.210

28
S/C=C/c1cccc(Oc2ccccc2)c1 C14H12OS
H 3.9931 -1.9260 3.2673
C 2.5263 -1.2282 1.6059
O -1.4732 1.4151 -0.6323
C -0.4569 1.4950 -2.7645
C -0.4977 0.2157 3.2076
S 4.0344 -2.0454 1.9353
C -0.6373 -1.2719 -2.9893
H 0.2446 -1.0185 -4.9316
C -1.0869 -0.6456 -1.8334
C -0.0178 0.8571 -3.9203
H -0.3987 2.5678 -2.6536
H -2.9749 1.6959 1.4066
H 0.7917 0.2109 0.0671
C -2.0384 1.2121 1.6414
C -1.1266 0.9641 0.6195
H -0.2558 -0.0810 4.2193
H 0.3944 1.4442 -4.7285
C -0.1014 -0.5256 -4.0349
C 1.6767 -0.7116 2.5032
C -0.9863 0.7380 -1.7295
H 1.9049 -0.8044 3.5595
H 2.3201 -1.1819 0.5442
C -1.7108 0.8387 2.9363
C 0.0932 0.3586 0.8780
H -2.4091 1.0287 3.7390
H -1.5087 -1.2167 -1.0186
C 0.4147 -0.0388 2.1808
H -0.7138 -2.3466 -3.0744

S/C=C\c1cccc(Oc2ccccc2)c1, C14H12OS

Frequencies (harmonic, cm-1): 19, 30, 54, 55, 106, 166, 204, 225, 270, 321, 343, 395, 417, 421, 466, 475, 497, 570, 575, 618, 630, 670, 697, 704, 710, 728, 757, 784, 820, 843, 850, 909, 917, 922, 956, 965, 983, 990, 998, 1002, 1017, 1019, 1043, 1094, 1098, 1167, 1171, 1178, 1183, 1233, 1248, 1279, 1303, 1325, 1345, 1348, 1401, 1469, 1490, 1520, 1528, 1623, 1637, 1644, 1652, 1655, 2702, 3156, 3182, 3183, 3185, 3191, 3198, 3198, 3200, 3208, 3213, 3214
Zero-point energy: 572 kJ/mol
Entropy at 298.15 K (vibrations below 60 cm^-1 counted as 60): 493.5 J/(mol K)
Rotational constants (GHz): 0.635, 0.387, 0.265

28
S/C=C\c1cccc(Oc2ccccc2)c1 C14H12OS
C 0.1474 0.1019 3.2393
C -2.5621 0.6683 -2.8626
H -1.9795 2.6261 -3.5211
C 0.0402 0.4397 -1.9301
C -0.8419 -0.6245 -1.7684
C 2.1619 -0.9954 2.3137
O 1.3542 0.3459 -1.5216
C -1.6641 1.7157 -3.0317
H 3.8821 -1.9184 1.4314
C 1.0129 -0.2259 2.0994
H -0.5046 -1.5327 -1.2881
H -3.5774 0.7605 -3.2194
H -0.0983 0.8893 0.6254
C 2.7121 -0.8878 -0.0349
C -0.3586 1.6074 -2.5630
H -1.6719 0.4216 4.2117
C 3.0008 -1.3180 1.2554
C -1.1925 0.1739 3.2739
H 3.3459 -1.1359 -0.8734
H -2.8347 -1.3246 -2.1094
H -1.5610 -0.6108 1.0933
H 0.6551 0.2580 4.1839
C -2.1455 -0.5011 -2.2332
C 1.5800 -0.1126 -0.2440
H 0.3525 2.4126 -2.6770
S -2.3847 -0.1260 2.0293
C 0.7426 0.2359 0.8090
H 2.3890 -1.3430 3.3122